# Geometry and vibrations (calculated, isolated molecules, Å, at the energy minimum)

## CCOC1(C(=O)Nc2cnc([Si](C)(C)C)[nH]2)CCCCC1, C15H27N3O2Si

Frequencies (harmonic, cm-1): 8, 22, 37, 46, 55, 85, 89, 100, 139, 143, 146, 147, 163, 166, 171, 185, 195, 202, 229, 245, 257, 266, 277, 301, 329, 357, 375, 385, 402, 419, 425, 499, 505, 551, 629, 639, 652, 678, 679, 689, 704, 710, 731, 737, 749, 770, 782, 791, 806, 829, 841, 850, 866, 868, 870, 879, 918, 935, 952, 969, 981, 1010, 1048, 1059, 1089, 1096, 1100, 1114, 1141, 1152, 1166, 1185, 1187, 1195, 1237, 1256, 1284, 1287, 1289, 1294, 1295, 1307, 1316, 1318, 1363, 1377, 1379, 1391, 1393, 1400, 1406, 1434, 1437, 1455, 1461, 1461, 1464, 1468, 1472, 1478, 1480, 1489, 1492, 1494, 1498, 1506, 1510, 1523, 1537, 1656, 1720, 3009, 3021, 3025, 3028, 3031, 3032, 3038, 3044, 3046, 3056, 3061, 3080, 3083, 3086, 3096, 3104, 3106, 3111, 3112, 3116, 3118, 3122, 3126, 3134, 3250, 3597, 3607
Zero-point energy: 258.5 kcal/mol
Entropy at 298.15 K (vibrations below 60 cm^-1 counted as 60): 681.2 J/(mol K)
Rotational constants (GHz): 0.606, 0.120, 0.111

48
CCOC1(C(=O)Nc2cnc([Si](C)(C)C)[nH]2)CCCCC1
C -3.759 1.728 1.676
C -2.585 2.184 0.845
O -2.606 1.444 -0.372
C -1.415 1.512 -1.155
C -0.319 0.651 -0.514
O 0.871 0.817 -0.751
N -0.798 -0.342 0.274
C -0.027 -1.315 0.904
C -0.386 -2.358 1.718
N 0.737 -3.049 2.094
C 1.768 -2.441 1.523
Si 3.542 -3.011 1.663
C 3.800 -4.475 0.536
C 3.846 -3.492 3.433
C 4.631 -1.589 1.131
N 1.328 -1.370 0.783
C -0.912 2.936 -1.374
C -1.923 3.773 -2.149
C -2.256 3.125 -3.488
C -2.772 1.705 -3.284
C -1.772 0.865 -2.497
H -4.687 1.864 1.124
H -3.665 0.675 1.937
H -3.815 2.306 2.597
H -2.657 3.253 0.633
H -1.644 2.011 1.378
H -1.798 -0.374 0.388
H -1.373 -2.640 2.043
H 3.616 -4.207 -0.505
H 4.820 -4.855 0.613
H 3.115 -5.281 0.801
H 4.833 -3.938 3.560
H 3.773 -2.628 4.094
H 3.096 -4.217 3.750
H 4.415 -1.277 0.108
H 4.501 -0.724 1.783
H 5.683 -1.877 1.166
H 1.851 -0.699 0.241
H 0.022 2.860 -1.932
H -0.659 3.399 -0.420
H -1.523 4.776 -2.299
H -2.842 3.879 -1.566
H -1.355 3.099 -4.108
H -2.995 3.721 -4.024
H -3.718 1.736 -2.741
H -2.966 1.227 -4.244
H -0.847 0.749 -3.066
H -2.171 -0.133 -2.306

## CS[C@@H]1SC[C@H](C(=O)O)[C@@]2(O)CCC[C@@]12C(C)(C)C, C14H24O3S2

Frequencies (harmonic, cm-1): 36, 70, 84, 103, 122, 136, 169, 193, 196, 215, 226, 243, 253, 261, 271, 288, 303, 308, 323, 334, 343, 363, 370, 390, 394, 409, 440, 452, 502, 540, 556, 603, 612, 628, 664, 690, 711, 727, 740, 749, 761, 778, 808, 823, 836, 865, 921, 934, 938, 953, 963, 972, 979, 985, 1006, 1028, 1032, 1044, 1059, 1095, 1106, 1112, 1136, 1149, 1173, 1197, 1210, 1218, 1231, 1239, 1243, 1259, 1266, 1271, 1296, 1307, 1314, 1338, 1341, 1350, 1355, 1395, 1408, 1412, 1436, 1440, 1464, 1471, 1485, 1489, 1494, 1498, 1507, 1508, 1517, 1532, 1538, 1543, 1786, 3026, 3030, 3035, 3052, 3055, 3059, 3069, 3083, 3085, 3095, 3097, 3109, 3113, 3117, 3122, 3122, 3124, 3124, 3133, 3141, 3162, 3181, 3704, 3759
Zero-point energy: 232.2 kcal/mol
Entropy at 298.15 K (vibrations below 60 cm^-1 counted as 60): 580.8 J/(mol K)
Rotational constants (GHz): 0.434, 0.318, 0.246

43
CS[C@@H]1SC[C@H](C(=O)O)[C@@]2(O)CCC[C@@]12C(C)(C)C
C 0.727 -3.609 1.893
S 1.214 -2.300 0.759
C -0.339 -1.342 0.827
S -1.637 -2.268 -0.048
C -0.966 -2.021 -1.691
C -0.934 -0.525 -1.999
C -0.636 -0.362 -3.472
O 0.442 -0.158 -3.981
O -1.744 -0.526 -4.216
C 0.065 0.301 -1.134
O 1.383 -0.085 -1.441
C -0.282 1.771 -1.404
C -1.525 2.025 -0.529
C -1.565 0.876 0.512
C -0.202 0.154 0.403
C 0.843 0.908 1.377
C 0.705 0.335 2.800
C 0.573 2.418 1.561
C 2.324 0.823 0.977
H -0.165 -4.116 1.528
H 0.550 -3.210 2.892
H 1.553 -4.315 1.932
H -0.672 -1.371 1.864
H -1.620 -2.545 -2.386
H 0.035 -2.451 -1.737
H -1.943 -0.141 -1.855
H -1.466 -0.466 -5.139
H 1.461 -0.080 -2.404
H 0.564 2.391 -1.121
H -0.470 1.956 -2.462
H -1.479 3.001 -0.053
H -2.431 2.013 -1.135
H -1.752 1.231 1.523
H -2.367 0.182 0.274
H 1.301 0.947 3.477
H -0.327 0.368 3.154
H 1.078 -0.685 2.872
H 1.316 2.790 2.266
H -0.405 2.631 1.988
H 0.692 2.997 0.651
H 2.527 1.405 0.082
H 2.661 -0.191 0.799
H 2.912 1.242 1.797

## CC(C)COC(=O)[C@@H](N)N(C)C, C8H18N2O2

Frequencies (harmonic, cm-1): 27, 48, 59, 68, 111, 155, 216, 230, 241, 251, 255, 280, 288, 310, 343, 352, 383, 388, 419, 438, 500, 584, 697, 778, 808, 842, 879, 912, 936, 943, 963, 989, 1024, 1040, 1073, 1126, 1147, 1163, 1191, 1204, 1208, 1213, 1228, 1273, 1307, 1320, 1345, 1382, 1406, 1408, 1412, 1424, 1438, 1447, 1473, 1489, 1489, 1497, 1502, 1503, 1508, 1512, 1519, 1523, 1642, 1785, 2964, 2977, 3029, 3030, 3052, 3068, 3076, 3077, 3084, 3101, 3107, 3119, 3122, 3124, 3129, 3135, 3514, 3610
Zero-point energy: 167.6 kcal/mol
Entropy at 298.15 K (vibrations below 60 cm^-1 counted as 60): 499.2 J/(mol K)
Rotational constants (GHz): 1.744, 0.468, 0.451

30
CC(C)COC(=O)[C@@H](N)N(C)C
C 0.479 -2.907 1.366
C 1.132 -2.331 0.117
C 1.679 -3.435 -0.779
C 0.149 -1.496 -0.681
O -0.374 -0.399 0.095
C 0.384 0.704 0.126
O 1.432 0.828 -0.458
C -0.296 1.822 0.912
N 0.742 2.634 1.487
N -1.240 2.569 0.076
C -0.680 3.043 -1.178
C -2.495 1.871 -0.145
H 1.202 -3.470 1.954
H -0.332 -3.586 1.092
H 0.064 -2.123 1.997
H 1.956 -1.676 0.411
H 0.875 -4.093 -1.114
H 2.401 -4.045 -0.238
H 2.173 -3.026 -1.659
H 0.615 -1.099 -1.581
H -0.728 -2.085 -0.948
H -0.893 1.366 1.702
H 0.367 3.539 1.735
H 1.499 2.755 0.826
H 0.274 3.535 -0.999
H -1.364 3.769 -1.615
H -0.518 2.238 -1.908
H -3.205 2.565 -0.594
H -2.899 1.533 0.808
H -2.398 1.001 -0.806

## CC(C)C/C=N/O, C5H11NO

Frequencies (harmonic, cm-1): 70, 78, 161, 223, 254, 298, 330, 346, 394, 425, 444, 600, 827, 876, 932, 946, 969, 970, 985, 1069, 1150, 1185, 1203, 1259, 1280, 1313, 1373, 1382, 1409, 1425, 1442, 1481, 1494, 1501, 1511, 1516, 1706, 3015, 3028, 3029, 3032, 3086, 3101, 3105, 3108, 3112, 3118, 3848
Zero-point energy: 99.2 kcal/mol
Entropy at 298.15 K (vibrations below 60 cm^-1 counted as 60): 378.3 J/(mol K)
Rotational constants (GHz): 6.632, 1.181, 1.073

18
CC(C)C/C=N/O
C 1.344 0.869 0.092
C 0.270 0.329 -0.842
C -0.202 1.409 -1.806
C -0.920 -0.226 -0.052
C -0.555 -1.405 0.782
N -0.664 -1.350 2.049
O -0.252 -2.562 2.632
H 2.200 1.236 -0.474
H 0.949 1.698 0.683
H 1.696 0.107 0.786
H 0.699 -0.492 -1.426
H 0.632 1.814 -2.379
H -0.940 1.020 -2.508
H -0.662 2.232 -1.257
H -1.705 -0.523 -0.753
H -1.330 0.550 0.596
H -0.176 -2.310 0.309
H -0.386 -2.397 3.567

## CC(C)C/C=N\O, C5H11NO

Frequencies (harmonic, cm-1): 49, 77, 192, 228, 254, 293, 355, 376, 417, 434, 565, 669, 823, 894, 910, 921, 936, 961, 981, 1035, 1150, 1181, 1203, 1260, 1302, 1341, 1373, 1377, 1398, 1408, 1425, 1485, 1494, 1501, 1511, 1515, 1714, 3015, 3030, 3034, 3043, 3103, 3109, 3113, 3117, 3118, 3164, 3846
Zero-point energy: 99.6 kcal/mol
Entropy at 298.15 K (vibrations below 60 cm^-1 counted as 60): 374.5 J/(mol K)
Rotational constants (GHz): 4.988, 1.493, 1.363

18
CC(C)C/C=N\O
C 0.350 -1.217 -0.829
C -0.215 0.197 -0.846
C -1.629 0.208 -1.410
C -0.210 0.812 0.560
C 1.176 1.003 1.083
N 1.783 0.327 1.979
O 0.970 -0.695 2.501
H 0.388 -1.628 -1.838
H 1.355 -1.244 -0.410
H -0.280 -1.867 -0.220
H 0.419 0.817 -1.488
H -2.030 1.220 -1.461
H -2.292 -0.386 -0.779
H -1.653 -0.218 -2.413
H -0.694 1.791 0.519
H -0.782 0.182 1.238
H 1.792 1.788 0.659
H 1.550 -1.091 3.154

## c1ccc(Cc2cccc(C3CC3)n2)cc1, C15H15N

Frequencies (harmonic, cm-1): 7, 31, 52, 67, 145, 146, 175, 250, 279, 340, 364, 410, 412, 447, 471, 551, 581, 586, 629, 676, 708, 715, 756, 773, 792, 800, 833, 850, 857, 887, 899, 924, 931, 941, 971, 986, 1001, 1004, 1010, 1019, 1050, 1056, 1087, 1091, 1106, 1117, 1129, 1156, 1173, 1182, 1198, 1211, 1211, 1227, 1238, 1264, 1292, 1327, 1344, 1365, 1420, 1458, 1464, 1484, 1488, 1495, 1509, 1531, 1623, 1632, 1640, 1652, 3057, 3112, 3148, 3150, 3167, 3178, 3180, 3183, 3187, 3195, 3195, 3205, 3206, 3240, 3252
Zero-point energy: 163.2 kcal/mol
Entropy at 298.15 K (vibrations below 60 cm^-1 counted as 60): 483.1 J/(mol K)
Rotational constants (GHz): 0.883, 0.349, 0.280

31
c1ccc(Cc2cccc(C3CC3)n2)cc1
C 0.050 -0.672 -4.120
C -0.779 0.077 -3.291
C -0.274 0.652 -2.131
C 1.068 0.489 -1.785
C 1.605 1.084 -0.506
C 1.196 0.267 0.694
C 2.057 -0.671 1.257
C 1.611 -1.419 2.337
C 0.327 -1.209 2.814
C -0.475 -0.253 2.190
C -1.856 -0.004 2.657
C -2.422 1.392 2.559
C -2.917 0.328 1.635
N -0.042 0.473 1.153
C 1.891 -0.262 -2.621
C 1.388 -0.840 -3.783
H -0.342 -1.117 -5.024
H -1.820 0.215 -3.550
H -0.919 1.227 -1.481
H 2.692 1.140 -0.558
H 1.216 2.094 -0.377
H 3.051 -0.807 0.854
H 2.255 -2.154 2.800
H -0.057 -1.770 3.654
H -2.165 -0.598 3.505
H -3.069 1.721 3.357
H -1.760 2.134 2.141
H -2.579 0.369 0.611
H -3.905 -0.076 1.797
H 2.935 -0.393 -2.365
H 2.040 -1.417 -4.423